**Bond strengths, computed (isolated molecules, 298.15 K, ±1.9 kJ/mol)**

**C1CC(C2CC2)=NO1**

| bond | radicals formed | bond dissociation enthalpy (kJ/mol) |
| --- | --- | --- |
| C-C | [C]1=NOCC1 + [CH]1CC1 | 482 |
| C-H | [CH]1CC(C2CC2)=NO1 + hydrogen atom, [H] | 388 |
| C-H | [CH]1CON=C1C1CC1 + hydrogen atom, [H] | 347 |
| C-H | C1CC([C]2CC2)=NO1 + hydrogen atom, [H] | 404 |
| C-H | [CH]1CC1C1=NOCC1 + hydrogen atom, [H] | 455 |

**C1CC(C2CO2)=NO1**

| bond | radicals formed | bond dissociation enthalpy (kJ/mol) |
| --- | --- | --- |
| C-C | [C]1=NOCC1 + [CH]1CO1 | 459 |
| C-H | [CH]1CC(C2CO2)=NO1 + hydrogen atom, [H] | 391 |
| C-H | [CH]1CON=C1C1CO1 + hydrogen atom, [H] | 345 |
| C-H | C1CC([C]2CO2)=NO1 + hydrogen atom, [H] | 392 |
| C-H | [CH]1OC1C1=NOCC1 + hydrogen atom, [H] | 437 |

**C=C(C)C1=NOCC1**

| bond | radicals formed | bond dissociation enthalpy (kJ/mol) |
| --- | --- | --- |
| C-C | C=[C]C1=NOCC1 + methyl radical, [CH3] | 399 |
| C-C | C=[C]C + [C]1=NOCC1 | 494 |
| C-H | [CH]=C(C)C1=NOCC1 + hydrogen atom, [H] | 470 |
| C-H | [CH2]C(=C)C1=NOCC1 + hydrogen atom, [H] | 381 |
| C-H | C=C(C)C1=NO[CH]C1 + hydrogen atom, [H] | 390 |
| C-H | C=C(C)C1=NOC[CH]1 + hydrogen atom, [H] | 359 |

**C=CCC1=NOCC1**

| bond | radicals formed | bond dissociation enthalpy (kJ/mol) |
| --- | --- | --- |
| C-C | vinyl radical, [CH]=C + [CH2]C1=NOCC1 | 362 |
| C-C | allyl radical, [CH2]C=C + [C]1=NOCC1 | 382 |
| C-H | [CH]=CCC1=NOCC1 + hydrogen atom, [H] | 466 |
| C-H | C=[C]CC1=NOCC1 + hydrogen atom, [H] | 455 |
| C-H | C=C[CH]C1=NOCC1 + hydrogen atom, [H] | 321 |
| C-H | C=CCC1=NO[CH]C1 + hydrogen atom, [H] | 389 |
| C-H | C=CCC1=NOC[CH]1 + hydrogen atom, [H] | 351 |

**CC#CC1=NOCC1**

| bond | radicals formed | bond dissociation enthalpy (kJ/mol) |
| --- | --- | --- |
| C-C | methyl radical, [CH3] + [C]#CC1=NOCC1 | 520 |
| C-C | [C]#CC + [C]1=NOCC1 | 584 |
| C-H | [CH2]C#CC1=NOCC1 + hydrogen atom, [H] | 368 |
| C-H | CC#CC1=NO[CH]C1 + hydrogen atom, [H] | 391 |
| C-H | CC#CC1=NOC[CH]1 + hydrogen atom, [H] | 351 |

**CC(=O)C1=NOCC1**

| bond | radicals formed | bond dissociation enthalpy (kJ/mol) |
| --- | --- | --- |
| C-C | methyl radical, [CH3] + O=[C]C1=NOCC1 | 371 |
| C-C | acetyl radical, C[C]=O + [C]1=NOCC1 | 418 |
| C-H | [CH2]C(=O)C1=NOCC1 + hydrogen atom, [H] | 402 |
| C-H | CC(=O)C1=NO[CH]C1 + hydrogen atom, [H] | 393 |
| C-H | CC(=O)C1=NOC[CH]1 + hydrogen atom, [H] | 355 |

**CC(C)(C)C1=NOCC1**

| bond | radicals formed | bond dissociation enthalpy (kJ/mol) |
| --- | --- | --- |
| C-C | methyl radical, [CH3] + C[C](C)C1=NOCC1 | 306 |
| C-C | tert-butyl radical, C[C](C)C + [C]1=NOCC1 | 430 |
| C-H | [CH2]C(C)(C)C1=NOCC1 + hydrogen atom, [H] | 429 |
| C-H | CC(C)(C)C1=NO[CH]C1 + hydrogen atom, [H] | 389 |
| C-H | CC(C)(C)C1=NOC[CH]1 + hydrogen atom, [H] | 352 |

**CC1=NOCC1**

| bond | radicals formed | bond dissociation enthalpy (kJ/mol) |
| --- | --- | --- |
| C-C | methyl radical, [CH3] + [C]1=NOCC1 | 447 |
| C-H | [CH2]C1=NOCC1 + hydrogen atom, [H] | 369 |
| C-H | CC1=NO[CH]C1 + hydrogen atom, [H] | 389 |
| C-H | CC1=NOC[CH]1 + hydrogen atom, [H] | 351 |